# Calculated electron affinities of radicals (isolated molecules, 298.15 K, from a machine-learned potential, ±0.017 eV)

| radical | anion | electron affinity (eV) |
| --- | --- | --- |
| O=[N+]([O-])C[S] | O=[N+]([O-])C[S-] | 2.901 |